Calculated reaction enthalpies from bond strengths (gas phase, 298.15 K, bond dissociation enthalpies in kJ/mol, ±2 kJ/mol)

COc1ccc(F)nn1 + chlorine, ClCl → COc1nnc(F)cc1Cl + hydrogen chloride, Cl: ΔH -110.6 kJ/mol
  broken: C-H in COc1ccc(F)nn1 474.9, Cl-Cl in chlorine, ClCl 242.0
  formed: C-Cl in COc1nnc(F)cc1Cl 396.4, H-Cl in hydrogen chloride, Cl 431.1

CSCN=CCS + hydrogen, [H][H] → methanethiol, CS + C=NCSC: ΔH -14.1 kJ/mol
  broken: C-C in CSCN=CCS 355.9, H-H in hydrogen, [H][H] 435.4
  formed: C-H in methanethiol, CS 396.7, C-H in C=NCSC 408.7